Heats of reaction (computed, gas phase, 298.15 K, ±4 kJ/mol)

{"reaction": "Nc1ccc(C2CCC(O)CC2)cc1 + O[N+](=O)[O-] (nitric acid) → Nc1ccc(C2CCC(O)CC2)c([N+](=O)[O-])c1 + O (water)", "reaction_enthalpy_kj_per_mol": -119, "gibbs_energy_of_reaction_kj_per_mol": -111}
{"reaction": "Nc1ccc(C2CCC(O)CC2)cc1 + ClCl (chlorine) → Nc1ccc(C2CCC(O)CC2)cc1Cl + Cl (hydrogen chloride)", "reaction_enthalpy_kj_per_mol": -129, "gibbs_energy_of_reaction_kj_per_mol": -126}
{"reaction": "Nc1ccc(C2CCC(O)CC2)cc1 + ClCl (chlorine) → Nc1ccc(C2CCC(O)(Cl)CC2)cc1 + Cl (hydrogen chloride)", "reaction_enthalpy_kj_per_mol": -153, "gibbs_energy_of_reaction_kj_per_mol": -148}
{"reaction": "Nc1ccc(C2CCC(O)CC2)cc1 → Nc1ccc(C2CCC(=O)CC2)cc1 + [H][H] (hydrogen)", "reaction_enthalpy_kj_per_mol": 62, "gibbs_energy_of_reaction_kj_per_mol": 25}